Bracelet cut from diamond, C48H70, heated, 1.5 ps at each temperature, computed

temperature (K)  bonds left from before heating  pieces  outcome
300              100%                            1       holds its shape
700              100%                            1       holds its shape
1100             100%                            1       holds its shape
1600             100%                            1       holds its shape
2200             100%                            1       holds its shape


Elephant cut from diamond, C80H72, heated, 1.5 ps at each temperature

| temperature (K) | bonds left from before heating | pieces | outcome |
| --- | --- | --- | --- |
| 300 | 100% | 1 | holds its shape |
| 700 | 100% | 1 | holds its shape |
| 1100 | 100% | 1 | holds its shape |
| 1600 | 100% | 1 | holds its shape |
| 2200 | 100% | 1 | holds its shape |


Elephant cut from germanium, Ge73H56, heated, 1.5 ps at each temperature

{"temperature (K)": "300", "bonds left from before heating": "100%", "pieces": "1", "outcome": "holds its shape"}
{"temperature (K)": "700", "bonds left from before heating": "99%", "pieces": "1", "outcome": "holds its shape"}
{"temperature (K)": "1100", "bonds left from before heating": "99%", "pieces": "1", "outcome": "holds its shape"}
{"temperature (K)": "1600", "bonds left from before heating": "97%", "pieces": "1", "outcome": "holds its shape"}
{"temperature (K)": "2200", "bonds left from before heating": "76%", "pieces": "4", "outcome": "breaks up"}

Pieces at the end of 2200 K: Ge72H50, GeH4 and 2 H


Heart cut from calcium oxide, Ca17O17, heated, 1.5 ps at each temperature

temperature (K)	bonds left from before heating	pieces	outcome
300	100%	1	bends but holds
700	98%	1	bends but holds
1100	98%	1	folds up
1600	94%	1	bends but holds
2200	92%	1	bends but holds


Mushroom cut from silicon, H30Si27, heated, 1.5 ps at each temperature

temperature (K): 300, 700, 1100, 1600, 2200
bonds left from before heating: 100%, 100%, 100%, 100%, 100%
pieces: 1, 1, 1, 1, 1
outcome: holds its shape, holds its shape, holds its shape, holds its shape, holds its shape


Spiral cut from magnesium oxide, Mg20O20

Root-mean-square spreads of the atoms along three axes (Å): as cut 3.8 × 3.6 × 2.7, relaxed 4.4 × 4.0 × 1.0

Energy released: 42.0 eV, ±2%